Isomers, computed (gas phase, 298.15 K)

C5H7FN2O2 (±0.02 eV):

isomer	enthalpy above the lowest of these (eV)
NC(=O)[C@@H]1C(=O)N[C@@H]1CF	0.000
N#C[C@@](N)(CF)CC(=O)O	0.139
COC(=O)C[C@@](N)(F)C#N	0.357

C18H28F3N (±0.014 eV):

isomer	enthalpy above the lowest of these (eV)
CN(C)[C@@]12CCC[C@@H]1CC[C@@H](/C(=C\C1CCC1)C(F)(F)F)C2	0.000
CN(C)[C@@]12CCC[C@@H]1CC[C@H](/C(=C\C1CCC1)C(F)(F)F)C2	0.069
CN(C)[C@@]12CCC[C@@H]1CC[C@@H](/C(=C/C1CCC1)C(F)(F)F)C2	0.071
CN(C)[C@@]12CCC[C@H]1CC[C@@H](/C(=C/C1CCC1)C(F)(F)F)C2	0.490

C8H14NOP (±0.009 eV):

isomer	enthalpy above the lowest of these (eV)
CP(C)[C@@H]1NC(=O)[C@H]1C1CC1	0.000
CP(C)[C@@H]1NC(=O)[C@@H]1C1CC1	0.045

C18H16N2O2S2 (±0.015 eV):

isomer	enthalpy above the lowest of these (eV)
C#Cc1nscc1O[C@@H]1CNc2ccsc2[C@@H](Cc2ccco2)C1	0.000
C#Cc1nscc1O[C@@H]1CNc2ccsc2[C@H](Cc2ccco2)C1	0.019

C5H8F3OP (±0.02 eV):

isomer	enthalpy above the lowest of these (eV)
CP(C)CC(=O)C(F)(F)F	0.000
CC(=O)CC[P@@H]C(F)(F)F	0.205
CP(C)/C=C/OC(F)(F)F	0.330
C=C(C)[P@@H]COC(F)(F)F	0.726
CP(C)[C@@H]1O[C@H]1C(F)(F)F	0.979

C10H8N2O (±0.01 eV):

isomer	enthalpy above the lowest of these (eV)
C#C/C=N\C(=O)Cc1ccncc1	0.000
C#C/C=N/C(=O)Cc1ccncc1	0.016

C6H12O4S (±0.009 eV):

isomer	enthalpy above the lowest of these (eV)
CS(=O)(=O)[C@@H]1OC[C@H]1CCO	0.000
CS(=O)(=O)[C@@H]1OC[C@@H]1CCO	0.068

C9H13F3O2 (±0.01 eV):

isomer	enthalpy above the lowest of these (eV)
CC(C)(C)/C=C/C(=O)COC(F)(F)F	0.000
CC(C)(C)/C=C\C(=O)COC(F)(F)F	0.239